Computed tautomers (gas phase, 298.15 K, machine-learned potential, ±2 kJ/mol)

| tautomer A | tautomer B | ΔH (A to B) (kJ/mol) | ΔG (A to B) (kJ/mol) | B at equilibrium (%) |
| --- | --- | --- | --- | --- |
| COC(=O)C(C#N)Cc1ccco1 | COC(O)=C(C#N)Cc1ccco1 | 74 | 74 | <1 |
| O=[N+]([O-])CC=CCC(F)(F)F | [O-][N+](O)=CC=CCC(F)(F)F | 26 | 27 | <1 |
| CC(=O)OC(N)(O)CO | C=C(O)OC(N)(O)CO | 103 | 107 | <1 |
| CC(=O)NN1CCC(C(C)(C)C)CC1=O | CC(O)=NN1CCC(C(C)(C)C)C=C1O | 111 | 115 | <1 |
| CC(=O)NN1CCC(C(C)(C)C)CC1=O | C=C(O)NN1CCC(C(C)(C)C)CC1=O | 96 | 98 | <1 |
| CC(=O)NN1CCC(C(C)(C)C)CC1=O | CC(O)=NN1CCC(C(C)(C)C)CC1=O | 20 | 25 | <1 |
| CC(=O)NN1CCC(C(C)(C)C)CC1=O | CC(=O)NN1CCC(C(C)(C)C)C=C1O | 92 | 95 | <1 |
| C=Cc1cccc(C(N)=O)n1 | C=Cc1cccc(C(=N)O)n1 | 48 | 50 | <1 |
| O=Cc1nc(C(=O)O)c[nH]1 | O=CC1=NC(C(=O)O)C=N1 | 123 | 120 | <1 |
| O=Cc1nc(C(=O)O)c[nH]1 | O=C(O)C1=NC(=CO)N=C1 | 72 | 72 | <1 |
| O=Cc1nc(C(=O)O)c[nH]1 | O=CC1N=CC(C(=O)O)=N1 | 120 | 118 | <1 |
| O=Cc1nc(C(=O)O)c[nH]1 | O=Cc1ncc(C(=O)O)[nH]1 | -1 | -2 | 72 |
| CCC(=O)c1nnon1 | CC=C(O)c1nnon1 | 18 | 20 | <1 |
| CC(C)c1ncc(C=O)c(C=NO)c1S | C=C(C)C1=C(S)C(=CNO)C(C=O)=CN1 | 122 | 121 | <1 |
| CC(C)c1ncc(C=O)c(C=NO)c1S | CC(C)=C1N=CC(C=O)C(C=NO)=C1S | 105 | 102 | <1 |
| CC(C)c1ncc(C=O)c(C=NO)c1S | CC(C)C1=NC=C(C=O)C(CN=O)C1=S | 166 | 165 | <1 |
| CC(C)c1ncc(C=O)c(C=NO)c1S | CC(C)=C1N=CC(C=O)C(CN=O)=C1S | 188 | 184 | <1 |